Effects of one substituent, computed (isolated molecules, 298.15 K, from a machine-learned potential, ±2 kJ/mol):

Bond dissociation enthalpy:

| substituent | molecule | product | bond dissociation enthalpy (kJ/mol) |
| --- | --- | --- | --- |
| methoxycarbonyl | COC(=O)c1ccccc1C(=O)O | COC(=O)c1cc[c]cc1C(=O)O + [H] | 474 |
| ethyl | CCc1ccccc1C(=O)O | CCc1cc[c]cc1C(=O)O + [H] | 474 |
| methylthio | CSc1ccccc1C(=O)O | CSc1cc[c]cc1C(=O)O + [H] | 474 |
| benzyl | O=C(O)c1ccccc1Cc1ccccc1 | O=C(O)c1c[c]ccc1Cc1ccccc1 + [H] | 474 |
| dimethylamino | CN(C)c1ccccc1C(=O)O | CN(C)c1cc[c]cc1C(=O)O + [H] | 474 |

| substituent | molecule | product | bond dissociation enthalpy (kJ/mol) |
| --- | --- | --- | --- |
| hydroxymethyl | OCc1cc2cccc(CO)c2[nH]1 | OCc1cc2[c]ccc(CO)c2[nH]1 + [H] | 473 |
| ethynyl | C#Cc1cccc2cc(CO)[nH]c12 | C#Cc1cc[c]c2cc(CO)[nH]c12 + [H] | 474 |
| tert-butyl | CC(C)(C)c1cccc2cc(CO)[nH]c12 | CC(C)(C)c1cc[c]c2cc(CO)[nH]c12 + [H] | 474 |
| nitro | O=[N+]([O-])c1cccc2cc(CO)[nH]c12 | O=[N+]([O-])c1cc[c]c2cc(CO)[nH]c12 + [H] | 475 |
| fluoro | OCc1cc2cccc(F)c2[nH]1 | OCc1cc2[c]ccc(F)c2[nH]1 + [H] | 477 |

Proton affinity:

| substituent | molecule | product | proton affinity (kJ/mol) |
| --- | --- | --- | --- |
| nitro | O=[N+]([O-])N1CCN(C(F)(F)F)CC1 | O=[N+]([O-])[NH+]1CCN(C(F)(F)F)CC1 | 797 |
| ethynyl | C#CN1CCN(C(F)(F)F)CC1 | C#C[NH+]1CCN(C(F)(F)F)CC1 | 853 |
| bromo | FC(F)(F)N1CCN(Br)CC1 | FC(F)(F)N1CC[NH+](Br)CC1 | 874 |
| H | FC(F)(F)N1CCNCC1 | FC(F)(F)N1CC[NH2+]CC1 | 910 |
| ethyl | CCN1CCN(C(F)(F)F)CC1 | CC[NH+]1CCN(C(F)(F)F)CC1 | 939 |